Bonds broken and formed (calculated, gas phase, 298.15 K, bond dissociation enthalpies in kcal/mol, ±0.6 kcal/mol)

C#CC1CCCCC1C(C)=O + hydrogen peroxide (OO) -> C#CC1CCCCC1C(=O)O + methanol (CO): ΔH -66.1 kcal/mol
  broken: C-C in C#CC1CCCCC1C(C)=O 84.7, O-O in hydrogen peroxide (OO) 50.1
  formed: C-O in C#CC1CCCCC1C(=O)O 109.1, C-O in methanol (CO) 91.8

O=C(CC1CO1)OP(=O)(O)O + chlorine (ClCl) -> O=C(CCl)OP(=O)(O)O + chlorooxirane (ClC1CO1): ΔH -15.2 kcal/mol
  broken: C-C in O=C(CC1CO1)OP(=O)(O)O 91.3, Cl-Cl in chlorine (ClCl) 57.8
  formed: C-Cl in O=C(CCl)OP(=O)(O)O 75.1, C-Cl in chlorooxirane (ClC1CO1) 89.2